Conformers (computed, gas phase, atoms numbered as in the SMILES, hydrogens last, machine-learned potential, ±0.004 eV)

O=C(N[C@@H]1C[C@@H]1C[N+](=O)[O-])c1nnno1

{"conformer": "1", "shape": "O1-C2-N3-C4 3°; C2-N3-C4-C5 -66°; C5-C6-C7-N8 -153°; C6-C7-N8-O9 67°; O1-C2-C11-N12 178°; hydrogen bond N3-H···O9 2.16 Å", "energy_above_the_lowest_ev": 0.000}
{"conformer": "2", "shape": "O1-C2-N3-C4 -7°; C2-N3-C4-C5 139°; C5-C6-C7-N8 72°; C6-C7-N8-O9 81°; O1-C2-C11-N12 177°", "energy_above_the_lowest_ev": 0.048}
{"conformer": "3", "shape": "O1-C2-N3-C4 0°; C2-N3-C4-C5 159°; C5-C6-C7-N8 -150°; C6-C7-N8-O9 120°; O1-C2-C11-N12 179°", "energy_above_the_lowest_ev": 0.083}
{"conformer": "4", "shape": "O1-C2-N3-C4 3°; C2-N3-C4-C5 -70°; C5-C6-C7-N8 -152°; C6-C7-N8-O9 71°; O1-C2-C11-N12 -5°; hydrogen bond N3-H···O9 2.11 Å", "energy_above_the_lowest_ev": 0.104}
{"conformer": "5", "shape": "O1-C2-N3-C4 6°; C2-N3-C4-C5 -60°; C5-C6-C7-N8 74°; C6-C7-N8-O9 -102°; O1-C2-C11-N12 -176°", "energy_above_the_lowest_ev": 0.135}

O=C(N[C@@H]1NCC[C@@H]1C(=O)c1nccnc1S)N[C@@H]1C[C@@H]1F

{"conformer": "1", "shape": "O1-C2-N3-C4 5°; C2-N3-C4-N5 -175°; C7-C8-C9-O10 -52°; C8-C9-C11-N12 -1°; N15-C16-S17-H33 0°", "energy_above_the_lowest_ev": 0.000}
{"conformer": "2", "shape": "O1-C2-N3-C4 -11°; C2-N3-C4-N5 -160°; C7-C8-C9-O10 -24°; C8-C9-C11-N12 -5°; N15-C16-S17-H33 -179°", "energy_above_the_lowest_ev": 0.004}
{"conformer": "3", "shape": "O1-C2-N3-C4 10°; C2-N3-C4-N5 -171°; C7-C8-C9-O10 113°; C8-C9-C11-N12 11°; N15-C16-S17-H33 -3°", "energy_above_the_lowest_ev": 0.138}
{"conformer": "4", "shape": "O1-C2-N3-C4 142°; C2-N3-C4-N5 -135°; C7-C8-C9-O10 -26°; C8-C9-C11-N12 0°; N15-C16-S17-H33 -180°", "energy_above_the_lowest_ev": 0.218}
{"conformer": "5", "shape": "O1-C2-N3-C4 -16°; C2-N3-C4-N5 174°; C7-C8-C9-O10 93°; C8-C9-C11-N12 27°; N15-C16-S17-H33 176°", "energy_above_the_lowest_ev": 0.232}

O=C(N[C@@H]1NCC[C@@H]1C(=O)c1nccnc1S)N[C@@H]1C[C@H]1F

{"conformer": "1", "shape": "O1-C2-N3-C4 16°; C2-N3-C4-N5 -164°; C7-C8-C9-O10 -23°; C8-C9-C11-N12 -10°; N15-C16-S17-H33 -177°", "energy_above_the_lowest_ev": 0.000}
{"conformer": "2", "shape": "O1-C2-N3-C4 -1°; C2-N3-C4-N5 -163°; C7-C8-C9-O10 -28°; C8-C9-C11-N12 -11°; N15-C16-S17-H33 4°", "energy_above_the_lowest_ev": 0.010}
{"conformer": "3", "shape": "O1-C2-N3-C4 11°; C2-N3-C4-N5 -132°; C7-C8-C9-O10 -5°; C8-C9-C11-N12 -24°; N15-C16-S17-H33 -172°", "energy_above_the_lowest_ev": 0.038}
{"conformer": "4", "shape": "O1-C2-N3-C4 -14°; C2-N3-C4-N5 -167°; C7-C8-C9-O10 -35°; C8-C9-C11-N12 -31°; N15-C16-S17-H33 -172°", "energy_above_the_lowest_ev": 0.062}
{"conformer": "5", "shape": "O1-C2-N3-C4 -9°; C2-N3-C4-N5 -73°; C7-C8-C9-O10 -103°; C8-C9-C11-N12 7°; N15-C16-S17-H33 179°; hydrogen bond N3-H···O10 2.03 Å", "energy_above_the_lowest_ev": 0.149}

O=C(N[C@@H]1NCC[C@H]1C(=O)c1nccnc1S)N[C@@H]1C[C@H]1F

{"conformer": "1", "shape": "O1-C2-N3-C4 -11°; C2-N3-C4-N5 -165°; C7-C8-C9-O10 92°; C8-C9-C11-N12 3°; N15-C16-S17-H33 179°", "energy_above_the_lowest_ev": 0.000}
{"conformer": "2", "shape": "O1-C2-N3-C4 18°; C2-N3-C4-N5 -65°; C7-C8-C9-O10 10°; C8-C9-C11-N12 7°; N15-C16-S17-H33 178°; hydrogen bond N5-H···O1 2.24 Å", "energy_above_the_lowest_ev": 0.016}
{"conformer": "3", "shape": "O1-C2-N3-C4 -11°; C2-N3-C4-N5 -170°; C7-C8-C9-O10 92°; C8-C9-C11-N12 3°; N15-C16-S17-H33 179°", "energy_above_the_lowest_ev": 0.030}
{"conformer": "4", "shape": "O1-C2-N3-C4 -8°; C2-N3-C4-N5 67°; C7-C8-C9-O10 20°; C8-C9-C11-N12 5°; N15-C16-S17-H33 179°; hydrogen bond N5-H···O1 2.28 Å", "energy_above_the_lowest_ev": 0.079}
{"conformer": "5", "shape": "O1-C2-N3-C4 165°; C2-N3-C4-N5 -165°; C7-C8-C9-O10 17°; C8-C9-C11-N12 -5°; N15-C16-S17-H33 -178°; hydrogen bond N18-H···N12 2.05 Å", "energy_above_the_lowest_ev": 0.082}

O=C(N[C@@H]1C[C@@H]1O[C@@H]1CNCOC1)c1nccc2ccncc12

{"conformer": "1", "shape": "O1-C2-N3-C4 4°; C2-N3-C4-C5 166°; C5-C6-O7-C8 -148°; C6-O7-C8-C9 -91°; O1-C2-C14-N15 -171°; O7 on C8 equatorial", "energy_above_the_lowest_ev": 0.000}
{"conformer": "2", "shape": "O1-C2-N3-C4 -1°; C2-N3-C4-C5 -98°; C5-C6-O7-C8 92°; C6-O7-C8-C9 -74°; O1-C2-C14-N15 175°; O7 on C8 equatorial", "energy_above_the_lowest_ev": 0.073}
{"conformer": "3", "shape": "O1-C2-N3-C4 -169°; C2-N3-C4-C5 127°; C5-C6-O7-C8 97°; C6-O7-C8-C9 -153°; O1-C2-C14-N15 -127°; O7 on C8 equatorial", "energy_above_the_lowest_ev": 0.183}
{"conformer": "4", "shape": "O1-C2-N3-C4 -4°; C2-N3-C4-C5 -98°; C5-C6-O7-C8 73°; C6-O7-C8-C9 -165°; O1-C2-C14-N15 167°; O7 on C8 equatorial", "energy_above_the_lowest_ev": 0.203}
{"conformer": "5", "shape": "O1-C2-N3-C4 0°; C2-N3-C4-C5 -103°; C5-C6-O7-C8 96°; C6-O7-C8-C9 -71°; O1-C2-C14-N15 177°; O7 on C8 equatorial", "energy_above_the_lowest_ev": 0.210}

O=C(N[C@@H]1C[C@H]1O[C@H]1CNCOC1)c1nccc2ccncc12

{"conformer": "1", "shape": "O1-C2-N3-C4 -4°; C2-N3-C4-C5 140°; C5-C6-O7-C8 145°; C6-O7-C8-C9 70°; O1-C2-C14-N15 173°; O7 on C8 equatorial", "energy_above_the_lowest_ev": 0.000}
{"conformer": "2", "shape": "O1-C2-N3-C4 -1°; C2-N3-C4-C5 140°; C5-C6-O7-C8 161°; C6-O7-C8-C9 154°; O1-C2-C14-N15 175°; O7 on C8 equatorial", "energy_above_the_lowest_ev": 0.055}
{"conformer": "3", "shape": "O1-C2-N3-C4 -3°; C2-N3-C4-C5 138°; C5-C6-O7-C8 156°; C6-O7-C8-C9 -75°; O1-C2-C14-N15 169°; O7 on C8 equatorial", "energy_above_the_lowest_ev": 0.123}